Calculated bond dissociation enthalpy by substituent (isolated molecules, 298.15 K, from a machine-learned potential, ±0.02 eV)

| substituent | molecule | product | bond dissociation enthalpy (eV) |
| --- | --- | --- | --- |
| phenyl | O=C(NCc1ccccc1)NCC1CC1 | O=[C]NCC1CC1 + [NH]Cc1ccccc1 | 4.096 |
| methylthio | CSCNC(=O)NCC1CC1 | CSC[NH] + O=[C]NCC1CC1 | 4.080 |
| tert-butyl | CC(C)(C)CNC(=O)NCC1CC1 | CC(C)(C)C[NH] + O=[C]NCC1CC1 | 4.053 |
| mercapto | O=C(NCS)NCC1CC1 | O=[C]NCC1CC1 + [NH]CS | 4.096 |
| methylsulfonyl | CS(=O)(=O)CNC(=O)NCC1CC1 | CS(=O)(=O)C[NH] + O=[C]NCC1CC1 | 4.188 |
| hydroxy | O=C(NCO)NCC1CC1 | O=[C]NCC1CC1 + [NH]CO | 4.174 |
| amino | NCNC(=O)NCC1CC1 | [NH]CN + O=[C]NCC1CC1 | 4.096 |
| formyl | O=CCNC(=O)NCC1CC1 | [NH]CC=O + O=[C]NCC1CC1 | 4.116 |
| acetyl | CC(=O)CNC(=O)NCC1CC1 | CC(=O)C[NH] + O=[C]NCC1CC1 | 4.117 |
| nitro | O=C(NCC1CC1)NC[N+](=O)[O-] | O=[C]NCC1CC1 + [NH]C[N+](=O)[O-] | 4.103 |
| methoxy | COCNC(=O)NCC1CC1 | COC[NH] + O=[C]NCC1CC1 | 4.133 |
| benzyl | O=C(NCCc1ccccc1)NCC1CC1 | O=[C]NCC1CC1 + [NH]CCc1ccccc1 | 4.110 |
| H | CNC(=O)NCC1CC1 | C[NH] + O=[C]NCC1CC1 | 4.051 |
| methyl | CCNC(=O)NCC1CC1 | CC[NH] + O=[C]NCC1CC1 | 4.049 |
| dimethylamino | CN(C)CNC(=O)NCC1CC1 | CN(C)C[NH] + O=[C]NCC1CC1 | 4.172 |
| trifluoromethyl | O=C(NCC1CC1)NCC(F)(F)F | O=[C]NCC1CC1 + [NH]CC(F)(F)F | 4.111 |
| isopropyl | CC(C)CNC(=O)NCC1CC1 | CC(C)C[NH] + O=[C]NCC1CC1 | 4.050 |
| ethynyl | C#CCNC(=O)NCC1CC1 | C#CC[NH] + O=[C]NCC1CC1 | 4.054 |
| ethyl | CCCNC(=O)NCC1CC1 | CCC[NH] + O=[C]NCC1CC1 | 4.045 |
| cyano | N#CCNC(=O)NCC1CC1 | N#CC[NH] + O=[C]NCC1CC1 | 4.086 |
| methoxycarbonyl | COC(=O)CNC(=O)NCC1CC1 | COC(=O)C[NH] + O=[C]NCC1CC1 | 4.088 |
| chloro | O=C(NCCl)NCC1CC1 | O=[C]NCC1CC1 + [NH]CCl | 4.093 |
| cyclopropyl | O=C(NCC1CC1)NCC1CC1 | O=[C]NCC1CC1 + [NH]CC1CC1 | 4.034 |
| carbamoyl | NC(=O)CNC(=O)NCC1CC1 | [NH]CC(N)=O + O=[C]NCC1CC1 | 4.069 |
| bromo | O=C(NCBr)NCC1CC1 | O=[C]NCC1CC1 + [NH]CBr | 4.122 |
| acetoxy | CC(=O)OCNC(=O)NCC1CC1 | CC(=O)OC[NH] + O=[C]NCC1CC1 | 4.208 |
| hydroxymethyl | O=C(NCCO)NCC1CC1 | O=[C]NCC1CC1 + [NH]CCO | 4.034 |
| fluoro | O=C(NCF)NCC1CC1 | O=[C]NCC1CC1 + [NH]CF | 4.072 |
| vinyl | C=CCNC(=O)NCC1CC1 | C=CC[NH] + O=[C]NCC1CC1 | 4.081 |
| acetamido | CC(=O)NCNC(=O)NCC1CC1 | CC(=O)NC[NH] + O=[C]NCC1CC1 | 4.232 |
| aminomethyl | NCCNC(=O)NCC1CC1 | [NH]CCN + O=[C]NCC1CC1 | 4.054 |
| carboxy | O=C(O)CNC(=O)NCC1CC1 | [NH]CC(=O)O + O=[C]NCC1CC1 | 4.070 |

| substituent | molecule | product | bond dissociation enthalpy (eV) |
| --- | --- | --- | --- |
| H | CC(=O)c1cccc(N(C)C)c1 | CC(=O)c1c[c]cc(N(C)C)c1 + [H] | 4.872 |
| acetyl | CC(=O)CC(=O)c1cccc(N(C)C)c1 | CC(=O)CC(=O)c1c[c]cc(N(C)C)c1 + [H] | 4.864 |
| carbamoyl | CN(C)c1cccc(C(=O)CC(N)=O)c1 | CN(C)c1c[c]cc(C(=O)CC(N)=O)c1 + [H] | 4.868 |
| hydroxymethyl | CN(C)c1cccc(C(=O)CCO)c1 | CN(C)c1c[c]cc(C(=O)CCO)c1 + [H] | 4.878 |
| methylthio | CSCC(=O)c1cccc(N(C)C)c1 | CSCC(=O)c1c[c]cc(N(C)C)c1 + [H] | 4.875 |
| ethyl | CCCC(=O)c1cccc(N(C)C)c1 | CCCC(=O)c1c[c]cc(N(C)C)c1 + [H] | 4.871 |
| tert-butyl | CN(C)c1cccc(C(=O)CC(C)(C)C)c1 | CN(C)c1c[c]cc(C(=O)CC(C)(C)C)c1 + [H] | 4.870 |
| cyclopropyl | CN(C)c1cccc(C(=O)CC2CC2)c1 | CN(C)c1c[c]cc(C(=O)CC2CC2)c1 + [H] | 4.871 |
| dimethylamino | CN(C)CC(=O)c1cccc(N(C)C)c1 | CN(C)CC(=O)c1c[c]cc(N(C)C)c1 + [H] | 4.869 |
| carboxy | CN(C)c1cccc(C(=O)CC(=O)O)c1 | CN(C)c1c[c]cc(C(=O)CC(=O)O)c1 + [H] | 4.892 |
| acetamido | CC(=O)NCC(=O)c1cccc(N(C)C)c1 | CC(=O)NCC(=O)c1c[c]cc(N(C)C)c1 + [H] | 4.885 |
| formyl | CN(C)c1cccc(C(=O)CC=O)c1 | CN(C)c1c[c]cc(C(=O)CC=O)c1 + [H] | 4.869 |
| amino | CN(C)c1cccc(C(=O)CN)c1 | CN(C)c1c[c]cc(C(=O)CN)c1 + [H] | 4.875 |
| methyl | CCC(=O)c1cccc(N(C)C)c1 | CCC(=O)c1c[c]cc(N(C)C)c1 + [H] | 4.871 |
| mercapto | CN(C)c1cccc(C(=O)CS)c1 | CN(C)c1c[c]cc(C(=O)CS)c1 + [H] | 4.881 |
| methylsulfonyl | CN(C)c1cccc(C(=O)CS(C)(=O)=O)c1 | CN(C)c1c[c]cc(C(=O)CS(C)(=O)=O)c1 + [H] | 4.875 |
| trifluoromethyl | CN(C)c1cccc(C(=O)CC(F)(F)F)c1 | CN(C)c1c[c]cc(C(=O)CC(F)(F)F)c1 + [H] | 4.883 |
| isopropyl | CC(C)CC(=O)c1cccc(N(C)C)c1 | CC(C)CC(=O)c1c[c]cc(N(C)C)c1 + [H] | 4.871 |
| hydroxy | CN(C)c1cccc(C(=O)CO)c1 | CN(C)c1c[c]cc(C(=O)CO)c1 + [H] | 4.883 |
| cyano | CN(C)c1cccc(C(=O)CC#N)c1 | CN(C)c1c[c]cc(C(=O)CC#N)c1 + [H] | 4.892 |
| fluoro | CN(C)c1cccc(C(=O)CF)c1 | CN(C)c1c[c]cc(C(=O)CF)c1 + [H] | 4.881 |
| vinyl | C=CCC(=O)c1cccc(N(C)C)c1 | C=CCC(=O)c1c[c]cc(N(C)C)c1 + [H] | 4.873 |
| ethynyl | C#CCC(=O)c1cccc(N(C)C)c1 | C#CCC(=O)c1c[c]cc(N(C)C)c1 + [H] | 4.877 |
| chloro | CN(C)c1cccc(C(=O)CCl)c1 | CN(C)c1c[c]cc(C(=O)CCl)c1 + [H] | 4.882 |
| bromo | CN(C)c1cccc(C(=O)CBr)c1 | CN(C)c1c[c]cc(C(=O)CBr)c1 + [H] | 4.882 |
| nitro | CN(C)c1cccc(C(=O)C[N+](=O)[O-])c1 | CN(C)c1c[c]cc(C(=O)C[N+](=O)[O-])c1 + [H] | 4.890 |
| phenyl | CN(C)c1cccc(C(=O)Cc2ccccc2)c1 | CN(C)c1c[c]cc(C(=O)Cc2ccccc2)c1 + [H] | 4.863 |
| aminomethyl | CN(C)c1cccc(C(=O)CCN)c1 | CN(C)c1c[c]cc(C(=O)CCN)c1 + [H] | 4.873 |
| methoxy | COCC(=O)c1cccc(N(C)C)c1 | COCC(=O)c1c[c]cc(N(C)C)c1 + [H] | 4.875 |
| methoxycarbonyl | COC(=O)CC(=O)c1cccc(N(C)C)c1 | COC(=O)CC(=O)c1c[c]cc(N(C)C)c1 + [H] | 4.867 |
| acetoxy | CC(=O)OCC(=O)c1cccc(N(C)C)c1 | CC(=O)OCC(=O)c1c[c]cc(N(C)C)c1 + [H] | 4.880 |

| substituent | molecule | product | bond dissociation enthalpy (eV) |
| --- | --- | --- | --- |
| methylsulfonyl | CC(C)CS(C)(=O)=O | CC(C)[CH]S(C)(=O)=O + [H] | 4.345 |
| ethyl | CCCC(C)C | CC[CH]C(C)C + [H] | 4.302 |
| nitro | CC(C)C[N+](=O)[O-] | CC(C)[CH][N+](=O)[O-] + [H] | 4.214 |
| isopropyl | CC(C)CC(C)C | CC(C)[CH]C(C)C + [H] | 4.311 |
| cyclopropyl | CC(C)CC1CC1 | CC(C)[CH]C1CC1 + [H] | 4.213 |
| hydroxy | CC(C)CO | CC(C)[CH]O + [H] | 4.130 |
| methyl | CCC(C)C | C[CH]C(C)C + [H] | 4.283 |
| fluoro | CC(C)CF | CC(C)[CH]F + [H] | 4.316 |
| ethynyl | C#CCC(C)C | C#C[CH]C(C)C + [H] | 3.886 |
| hydroxymethyl | CC(C)CCO | CC(C)[CH]CO + [H] | 4.307 |
| amino | CC(C)CN | CC(C)[CH]N + [H] | 4.004 |
| carbamoyl | CC(C)CC(N)=O | CC(C)[CH]C(N)=O + [H] | 4.109 |
| phenyl | CC(C)Cc1ccccc1 | CC(C)[CH]c1ccccc1 + [H] | 3.845 |
| chloro | CC(C)CCl | CC(C)[CH]Cl + [H] | 4.247 |
| formyl | CC(C)CC=O | CC(C)[CH]C=O + [H] | 3.942 |
| mercapto | CC(C)CS | CC(C)[CH]S + [H] | 4.080 |
| cyano | CC(C)CC#N | CC(C)[CH]C#N + [H] | 4.070 |
| methoxy | COCC(C)C | CO[CH]C(C)C + [H] | 4.138 |
| benzyl | CC(C)CCc1ccccc1 | CC(C)[CH]Cc1ccccc1 + [H] | 4.324 |
| carboxy | CC(C)CC(=O)O | CC(C)[CH]C(=O)O + [H] | 4.095 |
| bromo | CC(C)CBr | CC(C)[CH]Br + [H] | 4.300 |
| methoxycarbonyl | COC(=O)CC(C)C | COC(=O)[CH]C(C)C + [H] | 4.097 |
| acetoxy | CC(=O)OCC(C)C | CC(=O)O[CH]C(C)C + [H] | 4.263 |
| acetyl | CC(=O)CC(C)C | CC(=O)[CH]C(C)C + [H] | 4.000 |
| vinyl | C=CCC(C)C | C=C[CH]C(C)C + [H] | 3.723 |
| methylthio | CSCC(C)C | CS[CH]C(C)C + [H] | 4.035 |
| tert-butyl | CC(C)CC(C)(C)C | CC(C)[CH]C(C)(C)C + [H] | 4.230 |
| dimethylamino | CC(C)CN(C)C | CC(C)[CH]N(C)C + [H] | 4.011 |
| acetamido | CC(=O)NCC(C)C | CC(=O)N[CH]C(C)C + [H] | 4.077 |
| H | CC(C)C (isobutane) | [CH2]C(C)C + [H] | 4.413 |
| trifluoromethyl | CC(C)CC(F)(F)F | CC(C)[CH]C(F)(F)F + [H] | 4.405 |
| aminomethyl | CC(C)CCN | CC(C)[CH]CN + [H] | 4.310 |